**Conformers (calculated, gas phase, atoms numbered as in the SMILES, hydrogens last, ±0.4 kJ/mol)**

**CS/C=C/C(=O)OCC1CC1**

conformer: shape | relative energy (kJ/mol)
- 1: C1-S2-C3-C4 177°; C3-C4-C5-O6 0°; C4-C5-O7-C8 178°; C5-O7-C8-C9 -94°; O7-C8-C9-C10 155° | 0.00
- 2: C1-S2-C3-C4 176°; C3-C4-C5-O6 -1°; C4-C5-O7-C8 180°; C5-O7-C8-C9 -79°; O7-C8-C9-C10 -145° | 0.30
- 3: C1-S2-C3-C4 -180°; C3-C4-C5-O6 -1°; C4-C5-O7-C8 -179°; C5-O7-C8-C9 -180°; O7-C8-C9-C10 82° | 0.97
- 4: C1-S2-C3-C4 -179°; C3-C4-C5-O6 -176°; C4-C5-O7-C8 -177°; C5-O7-C8-C9 95°; O7-C8-C9-C10 -85° | 3.61
- 5: C1-S2-C3-C4 -175°; C3-C4-C5-O6 -178°; C4-C5-O7-C8 -178°; C5-O7-C8-C9 79°; O7-C8-C9-C10 76° | 3.74

**O=C1CC[C@H](Oc2ccccc2)N1**

- 1: C4-C5-O6-C7 175°; C5-O6-C7-C8 -4° | 0.00
- 2: C4-C5-O6-C7 82°; C5-O6-C7-C8 175° | 1.32
- 3: C4-C5-O6-C7 -178°; C5-O6-C7-C8 -80° | 3.22
- 4: C4-C5-O6-C7 -49°; C5-O6-C7-C8 102° | 5.87

**NC(=O)CC(=O)OC(=O)C[C@H]1CO1**

- 1: H14-N1-C2-O3 0°; N1-C2-C4-C5 132°; C2-C4-C5-O6 -123°; C4-C5-O7-C8 32°; C5-O7-C8-O9 28° | 0.00
- 2: H14-N1-C2-O3 168°; N1-C2-C4-C5 169°; C2-C4-C5-O6 134°; C4-C5-O7-C8 -19°; C5-O7-C8-O9 -26° | 0.84
- 3: H14-N1-C2-O3 -168°; N1-C2-C4-C5 -38°; C2-C4-C5-O6 35°; C4-C5-O7-C8 -47°; C5-O7-C8-O9 -10°; hydrogen bond N1-H···O6 2.04 Å | 2.35
- 4: H14-N1-C2-O3 -168°; N1-C2-C4-C5 -169°; C2-C4-C5-O6 -134°; C4-C5-O7-C8 20°; C5-O7-C8-O9 25° | 3.15
- 5: H14-N1-C2-O3 -177°; N1-C2-C4-C5 -10°; C2-C4-C5-O6 11°; C4-C5-O7-C8 -171°; C5-O7-C8-O9 -138°; hydrogen bond N1-H···O6 1.98 Å | 3.25